Conformers, calculated (gas phase, atoms numbered as in the SMILES, hydrogens last, ±0.1 kcal/mol)

**C#Cc1ccc([S@](C)=O)s1**

{"conformer": "1", "shape": "C5-C6-S7-C8 114°", "relative_energy_kcal_per_mol": 0.00}
{"conformer": "2", "shape": "C5-C6-S7-C8 -98°", "relative_energy_kcal_per_mol": 0.16}

16
C#Cc1ccc([S@](C)=O)s1 conformer 1, 0.00 kcal/mol
C 3.8507 1.9098 -0.5834
C 2.7342 1.4509 -0.6055
C 1.4234 0.9170 -0.6043
C 0.7401 0.3293 -1.6397
C -0.5591 -0.1006 -1.2689
C -0.8292 0.1600 0.0452
S -2.4017 -0.1789 0.8045
C -1.8112 -1.4519 1.9295
O -3.2040 -0.8640 -0.2296
S 0.4698 0.9514 0.8388
H 4.8327 2.3127 -0.5723
H 1.1651 0.2171 -2.6246
H -1.2785 -0.5764 -1.9173
H -1.3674 -2.2492 1.3377
H -2.6802 -1.8109 2.4760
H -1.0849 -1.0164 2.6140

16
C#Cc1ccc([S@](C)=O)s1 conformer 2, 0.16 kcal/mol
C -0.0552 4.1604 0.9876
C 0.1705 3.0010 0.7380
C 0.4139 1.6361 0.4499
C 1.4912 1.0937 -0.2098
C 1.4186 -0.3175 -0.2918
C 0.2815 -0.8097 0.2917
S -0.2045 -2.5086 0.3961
C -1.3348 -2.4851 -1.0038
O -1.0503 -2.6514 1.6004
S -0.6963 0.4229 0.9741
H -0.2496 5.1815 1.2033
H 2.3001 1.6923 -0.5975
H 2.1672 -0.9452 -0.7515
H -0.7809 -2.2322 -1.9057
H -2.1146 -1.7538 -0.8014
H -1.7568 -3.4846 -1.0796

**N=C(CCl)c1ccccc1**

{"conformer": "1", "shape": "N1-C2-C3-Cl4 0°; N1-C2-C5-C6 180°", "relative_energy_kcal_per_mol": 0.00}
{"conformer": "2", "shape": "N1-C2-C3-Cl4 -123°; N1-C2-C5-C6 30°", "relative_energy_kcal_per_mol": 1.54}
{"conformer": "3", "shape": "N1-C2-C3-Cl4 -108°; N1-C2-C5-C6 -178°", "relative_energy_kcal_per_mol": 1.72}
{"conformer": "4", "shape": "N1-C2-C3-Cl4 98°; N1-C2-C5-C6 -157°", "relative_energy_kcal_per_mol": 2.07}

18
N=C(CCl)c1ccccc1 conformer 1, 0.00 kcal/mol
N 2.0425 0.4854 -1.4728
C 0.7940 0.2850 -1.3399
C -0.2122 0.2819 -2.4745
Cl 0.5160 0.6010 -4.0589
C 0.2341 0.0296 0.0148
C -1.1280 -0.1914 0.2248
C -1.6178 -0.4221 1.5073
C -0.7510 -0.4348 2.5911
C 0.6105 -0.2179 2.3892
C 1.0999 0.0123 1.1132
H 2.2719 0.6456 -2.4528
H -0.9675 1.0468 -2.3118
H -0.7042 -0.6855 -2.5389
H -1.8241 -0.1869 -0.6021
H -2.6749 -0.5909 1.6545
H -1.1310 -0.6124 3.5871
H 1.2897 -0.2284 3.2298
H 2.1520 0.1827 0.9398

18
N=C(CCl)c1ccccc1 conformer 2, 1.54 kcal/mol
N 0.8452 -0.6262 -2.4864
C 0.4253 0.2050 -1.6130
C 0.2527 1.6233 -2.0815
Cl 1.2079 2.7578 -1.0871
C 0.0798 -0.1362 -0.2085
C 0.7418 -1.1826 0.4365
C 0.4015 -1.5426 1.7332
C -0.6093 -0.8602 2.4026
C -1.2642 0.1925 1.7744
C -0.9140 0.5605 0.4809
H 0.8815 -1.5670 -2.0952
H -0.7834 1.9466 -2.0202
H 0.6031 1.6963 -3.1041
H 1.5442 -1.7020 -0.0704
H 0.9294 -2.3481 2.2231
H -0.8762 -1.1407 3.4115
H -2.0430 0.7330 2.2929
H -1.4223 1.3906 0.0111

18
N=C(CCl)c1ccccc1 conformer 3, 1.72 kcal/mol
N 0.2275 0.8893 -2.4184
C -0.4592 0.7199 -1.3543
C -1.8812 1.2083 -1.2358
Cl -1.9862 2.6298 -0.1563
C 0.1456 0.0011 -0.2055
C -0.5695 -0.2476 0.9668
C 0.0216 -0.9387 2.0199
C 1.3324 -1.3832 1.9130
C 2.0533 -1.1366 0.7465
C 1.4660 -0.4498 -0.3042
H -0.3114 1.3975 -3.1168
H -2.5422 0.4492 -0.8275
H -2.2490 1.5228 -2.2073
H -1.5835 0.1073 1.0799
H -0.5425 -1.1221 2.9229
H 1.7930 -1.9157 2.7329
H 3.0742 -1.4798 0.6592
H 2.0112 -0.2517 -1.2149

18
N=C(CCl)c1ccccc1 conformer 4, 2.07 kcal/mol
N -2.2578 1.2450 0.7970
C -1.0909 1.2345 0.2798
C -0.5620 2.5692 -0.1755
Cl 0.5185 3.2774 1.0658
C -0.2468 0.0263 0.0760
C 1.1412 0.1255 -0.0471
C 1.9170 -1.0140 -0.2278
C 1.3169 -2.2647 -0.3037
C -0.0666 -2.3725 -0.2008
C -0.8406 -1.2361 -0.0134
H -2.5272 0.3116 1.1043
H -1.3928 3.2544 -0.2941
H 0.0164 2.4956 -1.0914
H 1.6230 1.0896 0.0265
H 2.9907 -0.9220 -0.3077
H 1.9208 -3.1491 -0.4478
H -0.5428 -3.3394 -0.2776
H -1.9171 -1.3313 0.0376